## Computed proton affinities (gas phase, 298.15 K, machine-learned potential, ±0.6 kcal/mol)

### CCC=Cc1cccc(C(N)=O)c1

ion formed	atom	proton affinity (kcal/mol)
CCC=Cc1cccc(C(N)=[OH+])c1	O	215.7

### CCC=Cc1cccc(C=O)c1

ion formed	atom	proton affinity (kcal/mol)
CCC=Cc1cccc(C=[OH+])c1	O	203.0